# Tautomers (calculated, isolated molecules, 298.15 K, ±0.5 kcal/mol)

tautomer A,tautomer B,ΔH (A to B) (kcal/mol),ΔG (A to B) (kcal/mol)
Nc1cc(-c2ccccc2)[nH]n1,NC1=NN=C(c2ccccc2)C1,12.9,13.0
Nc1cc(-c2ccccc2)[nH]n1,Nc1cc(-c2ccccc2)n[nH]1,1.9,1.7
Nc1cc(-c2ccccc2)[nH]n1,N=C1CC(c2ccccc2)=NN1,12.8,12.6
Nc1cc(-c2ccccc2)[nH]n1,N=c1cc(-c2ccccc2)[nH][nH]1,20.4,20.8
N#CC(CC(F)F)[N+](=O)[O-],N#CC(CC(F)F)=[N+]([O-])O,5.4,5.2
CC(=O)CC(O)CN(C)C,C=C(O)CC(O)CN(C)C,9.5,10.0
CC(=O)CC(O)CN(C)C,CC(O)=CC(O)CN(C)C,7.0,7.6